## Calculated electron affinities of radicals (gas phase, 298.15 K, ±0.5 kcal/mol)

radical: anion | electron affinity (kcal/mol)
C[C](NC(=O)c1ccccc1)C(=O)O: C[C-](NC(=O)c1ccccc1)C(=O)O | 39.9
O=C1[CH]C(C(F)(F)F)CN1Cc1ccccc1: O=C1[CH-]C(C(F)(F)F)CN1Cc1ccccc1 | 48.8
O=C(O)[C]1CC1C=Cc1ccc(C(F)(F)F)cc1: O=C(O)[C-]1CC1C=Cc1ccc(C(F)(F)F)cc1 | 50.6
C=C[CH]C(=O)CC(F)(F)F: C=C[CH-]C(=O)CC(F)(F)F | 50.8
C#CCNC(=O)[N]C(=C)C: C#CCNC(=O)[N-]C(=C)C | 54.0
CS[CH]C(=O)CC(O)[N+](=O)[O-]: CS[CH-]C(=O)CC(O)[N+](=O)[O-] | 61.8
C#CC[N]C(=O)NC(=C)C: C#CC[N-]C(=O)NC(=C)C | 65.5
C=CCC(=O)[CH]C(F)(F)F: C=CCC(=O)[CH-]C(F)(F)F | 65.9
CSCC(=O)[CH]C(O)[N+](=O)[O-]: CSCC(=O)[CH-]C(O)[N+](=O)[O-] | 73.2
O=CC1=Cc2cccc(C(F)(F)F)c2[N]1: O=Cc1cc2cccc(C(F)(F)F)c2[n-]1 | 77.7
[C]#CCNC(=O)NC(=C)C: [C-]#CCNC(=O)NC(=C)C | 83.6
CSCC(=O)CC([O])[N+](=O)[O-]: CSCC(=O)CC([O-])[N+](=O)[O-] | 86.6
[O]C(=O)C1CC1C=Cc1ccc(C(F)(F)F)cc1: O=C([O-])C1CC1C=Cc1ccc(C(F)(F)F)cc1 | 88.0
CC([N]C(=O)c1ccccc1)C(=O)O: CC([N-]C(=O)c1ccccc1)C(=O)O | 88.1
CC(NC(=O)c1ccccc1)C([O])=O: CC(NC(=O)c1ccccc1)C(=O)[O-] | 95.2